Heats of reaction (computed, gas phase, 298.15 K, ±0.6 kcal/mol)

| reaction | reaction enthalpy (kcal/mol) | Gibbs energy of reaction (kcal/mol) | log10 K |
| --- | --- | --- | --- |
| Cc1ccc(C=O)nc1 + chlorine (ClCl) ⇌ Cc1cnc(C=O)c(Cl)c1 + hydrogen chloride (Cl) | -24.4 | -24.0 | 17.6 |
| Cc1ccc(C=O)nc1 + methanol (CO) ⇌ COC(O)c1ccc(C)cn1 | -10.8 | 2.0 | -1.5 |
| Cc1ccc(C=O)nc1 + chlorine (ClCl) ⇌ Cc1cnc(C=O)cc1Cl + hydrogen chloride (Cl) | -29.7 | -28.6 | 21.0 |
| Cc1ccc(C=O)nc1 + chlorine (ClCl) ⇌ O=Cc1ccc(CCl)cn1 + hydrogen chloride (Cl) | -25.9 | -25.0 | 18.3 |
| Cc1ccc(F)nc1 + chlorine (ClCl) ⇌ Cc1cnc(F)cc1Cl + hydrogen chloride (Cl) | -29.5 | -28.4 | 20.8 |
| Cc1ccc(F)nc1 + nitric acid (O[N+](=O)[O-]) ⇌ Cc1ccc(F)nc1[N+](=O)[O-] + water (O) | -26.0 | -24.2 | 17.7 |
| Cc1ccc(F)nc1 + nitric acid (O[N+](=O)[O-]) ⇌ Cc1cnc(F)cc1[N+](=O)[O-] + water (O) | -25.4 | -23.3 | 17.0 |
| Cc1ccc(F)nc1 + chlorine (ClCl) ⇌ Cc1cnc(F)c(Cl)c1 + hydrogen chloride (Cl) | -26.2 | -25.7 | 18.8 |
| Cc1ccc(S)nc1 + chlorine (ClCl) ⇌ Cc1ccc(S)nc1Cl + hydrogen chloride (Cl) | -31.3 | -30.3 | 22.2 |
| Cc1ccc(S)nc1 + chlorine (ClCl) ⇌ Sc1ccc(CCl)cn1 + hydrogen chloride (Cl) | -26.7 | -25.9 | 19.0 |
| Cc1ccc(S)nc1 + nitric acid (O[N+](=O)[O-]) ⇌ Cc1cnc(S)cc1[N+](=O)[O-] + water (O) | -26.3 | -24.3 | 17.8 |
| Cc1ccc(S)nc1 + nitric acid (O[N+](=O)[O-]) ⇌ Cc1cnc(S)c([N+](=O)[O-])c1 + water (O) | -27.0 | -25.2 | 18.5 |
| Fc1ccc(Br)cn1 + nitric acid (O[N+](=O)[O-]) ⇌ O=[N+]([O-])c1cc(Br)cnc1F + water (O) | -20.4 | -19.2 | 14.1 |
| Fc1ccc(Br)cn1 + hydrogen chloride (Cl) ⇌ Fc1ccc(Cl)cn1 + hydrogen bromide (Br) | 1.2 | 1.2 | -0.9 |
| Fc1ccc(Br)cn1 + nitric acid (O[N+](=O)[O-]) ⇌ O=[N+]([O-])c1cc(F)ncc1Br + water (O) | -20.4 | -19.1 | 14.0 |
| Fc1ccc(Br)cn1 + chlorine (ClCl) ⇌ Fc1cc(Cl)c(Br)cn1 + hydrogen chloride (Cl) | -26.8 | -26.2 | 19.2 |
| Fc1ccc(Br)nc1 + chlorine (ClCl) ⇌ Fc1cnc(Br)cc1Cl + hydrogen chloride (Cl) | -26.1 | -25.6 | 18.8 |
| Fc1ccc(Br)nc1 + nitric acid (O[N+](=O)[O-]) ⇌ O=[N+]([O-])c1cc(F)cnc1Br + water (O) | -20.2 | -18.9 | 13.9 |
| Fc1ccc(Br)nc1 + chlorine (ClCl) ⇌ Fc1cnc(Br)c(Cl)c1 + hydrogen chloride (Cl) | -25.9 | -25.4 | 18.6 |
| Fc1ccc(Br)nc1 + nitric acid (O[N+](=O)[O-]) ⇌ O=[N+]([O-])c1nc(Br)ccc1F + water (O) | -21.2 | -20.1 | 14.7 |
| Fc1ccc(S)cn1 + nitric acid (O[N+](=O)[O-]) ⇌ O=[N+]([O-])c1cc(F)ncc1S + water (O) | -23.9 | -21.9 | 16.1 |
| Fc1ccc(S)cn1 + chlorine (ClCl) ⇌ Fc1cc(Cl)c(S)cn1 + hydrogen chloride (Cl) | -28.3 | -27.9 | 20.4 |
| Fc1ccc(S)cn1 + chlorine (ClCl) ⇌ Fc1ccc(S)c(Cl)n1 + hydrogen chloride (Cl) | -30.0 | -29.2 | 21.4 |
| Fc1ccc(S)cn1 + nitric acid (O[N+](=O)[O-]) ⇌ O=[N+]([O-])c1cc(S)cnc1F + water (O) | -21.2 | -19.8 | 14.5 |
| N#Cc1ccc(F)nc1 + chlorine (ClCl) ⇌ N#Cc1cnc(F)cc1Cl + hydrogen chloride (Cl) | -26.7 | -26.1 | 19.2 |
| N#Cc1ccc(F)nc1 + chlorine (ClCl) ⇌ N#Cc1ccc(F)nc1Cl + hydrogen chloride (Cl) | -27.9 | -27.4 | 20.1 |
| N#Cc1ccc(F)nc1 + methane (C) ⇌ hydrogen cyanide (C#N) + Cc1ccc(F)nc1 | 6.7 | 5.6 | -4.1 |
| N#Cc1ccc(F)nc1 + water (O) ⇌ NC(=O)c1ccc(F)nc1 | -19.1 | -7.8 | 5.7 |